**Bonds broken and formed, calculated (gas phase, 298.15 K, bond dissociation enthalpies in kJ/mol, from a machine-learned potential, ±2 kJ/mol)**

C=CCCC[N+](C)(C)[O-] + Cl → C=CCCCl + C[N+](C)(C)[O-]: ΔH 30.3 kJ/mol
  broken: C-C in C=CCCC[N+](C)(C)[O-] 378.8, Cl-H in Cl 431.1
  formed: C-Cl in C=CCCCl 355.4, C-H in C[N+](C)(C)[O-] 424.2

Cc1ccncc1Cl + CCl → C + ClCc1ccncc1Cl: ΔH -3.2 kJ/mol
  broken: H-C in Cc1ccncc1Cl 381.8, C-Cl in CCl 349.7
  formed: H-C in C 438.0, C-Cl in ClCc1ccncc1Cl 296.7

COC(=O)C=C(C)Cl + S → CC(Cl)=CS + COC=O: ΔH 38.0 kJ/mol
  broken: C-C in COC(=O)C=C(C)Cl 442.1, S-H in S 380.5
  formed: C-S in CC(Cl)=CS 368.7, C-H in COC=O 415.9

CC(=O)CC(=O)CF + F → FF + CC(=O)CC(C)=O: ΔH 443.6 kJ/mol
  broken: F-C in CC(=O)CC(=O)CF 436.9, F-H in F 570.3
  formed: F-F in FF 160.4, C-H in CC(=O)CC(C)=O 403.2

C=CCC1CCN1 + OO → C=CO + OCC1CCN1: ΔH -233.7 kJ/mol
  broken: C-C in C=CCC1CCN1 419.2, O-O in OO 209.5
  formed: C-O in C=CO 458.8, C-O in OCC1CCN1 403.6